Bond lengths and angles, calculated (isolated molecules, atoms numbered as in the SMILES, hydrogens last)

**Cc1ccc2cccnc2c1C[C@]1(B(O)O)CN1**

bond: length (Å)
C1-C2: 1.504
C2:C3: 1.418
C3:C4: 1.367
C4:C5: 1.411
C5:C6: 1.412
C6:C7: 1.368
C7:C8: 1.408
C8:N9: 1.315
N9:C10: 1.367
C10:C11: 1.428
C11-C12: 1.511
C12-C13: 1.522
C13-B14: 1.570
B14-O15: 1.372
B14-O16: 1.350
C13-C17: 1.498
C17-N18: 1.458
C11:C2: 1.387
N18-C13: 1.487
C10:C5: 1.419
C1-H19: 1.092
C1-H20: 1.087
C1-H21: 1.088
C3-H22: 1.082
C4-H23: 1.082
C6-H24: 1.082
C7-H25: 1.080
C8-H26: 1.083
C12-H27: 1.091
C12-H28: 1.091
O15-H29: 0.959
O16-H30: 0.979
C17-H31: 1.081
C17-H32: 1.082
N18-H33: 1.015

angle: value (degrees)
C1-C2-C3: 118.0
C1-C2-C11: 122.0
C3-C2-C11: 120.0
C2-C3-C4: 121.9
C3-C4-C5: 119.6
C4-C5-C6: 122.2
C4-C5-C10: 119.3
C6-C5-C10: 118.5
C5-C6-C7: 119.6
C6-C7-C8: 118.1
C7-C8-N9: 124.0
C8-N9-C10: 119.0
N9-C10-C11: 118.8
N9-C10-C5: 120.7

**CCOc1c(F)cccc1C(=O)OCC(C)C**

bond: length (Å)
C1-C2: 1.505
C2-O3: 1.438
O3-C4: 1.356
C4:C5: 1.394
C5-F6: 1.339
C5:C7: 1.380
C7:C8: 1.391
C8:C9: 1.387
C9:C10: 1.396
C10-C11: 1.490
C11=O12: 1.205
C11-O13: 1.342
O13-C14: 1.438
C14-C15: 1.513
C15-C16: 1.524
C15-C17: 1.522
C10:C4: 1.399
C1-H18: 1.089
C1-H19: 1.088
C1-H20: 1.088
C2-H21: 1.092
C2-H22: 1.090
C7-H23: 1.080
C8-H24: 1.080
C9-H25: 1.079
C14-H26: 1.091
C14-H27: 1.090
C15-H28: 1.093
C16-H29: 1.089
C16-H30: 1.090
C16-H31: 1.091
C17-H32: 1.092
C17-H33: 1.088
C17-H34: 1.090

angle: value (degrees)
C1-C2-O3: 107.1
C2-O3-C4: 114.1
O3-C4-C5: 120.1
O3-C4-C10: 121.8
C5-C4-C10: 117.9
C4-C5-F6: 118.2
C4-C5-C7: 122.5
F6-C5-C7: 119.3
C5-C7-C8: 118.9
C7-C8-C9: 120.1
C8-C9-C10: 120.5
C9-C10-C11: 120.2
C9-C10-C4: 120.1
C11-C10-C4: 119.7

**CC(=O)O/C=C(/O)CCN**

bond: length (Å)
C1-C2: 1.499
C2=O3: 1.201
C2-O4: 1.352
O4-C5: 1.393
C5=C6: 1.334
C6-O7: 1.362
C6-C8: 1.498
C8-C9: 1.526
C9-N10: 1.471
C1-H11: 1.084
C1-H12: 1.088
C1-H13: 1.087
C5-H14: 1.076
O7-H15: 0.976
C8-H16: 1.095
C8-H17: 1.087
C9-H18: 1.093
C9-H19: 1.090
N10-H20: 1.011
N10-H21: 1.012

angle: value (degrees)
C1-C2-O3: 125.7
C1-C2-O4: 110.2
O3-C2-O4: 124.1
C2-O4-C5: 116.8
O4-C5-C6: 118.9
C5-C6-O7: 118.4
C5-C6-C8: 124.4
O7-C6-C8: 117.2
C6-C8-C9: 112.5
C8-C9-N10: 109.8

**CC(=O)O/C=C(\O)CCN**

bond: length (Å)
C1-C2: 1.498
C2=O3: 1.203
C2-O4: 1.351
O4-C5: 1.385
C5=C6: 1.334
C6-O7: 1.357
C6-C8: 1.499
C8-C9: 1.526
C9-N10: 1.472
C1-H11: 1.089
C1-H12: 1.087
C1-H13: 1.084
C5-H14: 1.076
O7-H15: 0.976
C8-H16: 1.095
C8-H17: 1.089
C9-H18: 1.090
C9-H19: 1.093
N10-H20: 1.012
N10-H21: 1.011

angle: value (degrees)
C1-C2-O3: 125.7
C1-C2-O4: 110.3
O3-C2-O4: 124.1
C2-O4-C5: 116.7
O4-C5-C6: 119.4
C5-C6-O7: 121.3
C5-C6-C8: 121.3
O7-C6-C8: 117.5
C6-C8-C9: 112.6
C8-C9-N10: 109.4

**C#CCCOC(=O)CC(N)=O**

bond: length (Å)
C1#C2: 1.205
C2-C3: 1.460
C3-C4: 1.522
C4-O5: 1.438
O5-C6: 1.337
C6=O7: 1.209
C6-C8: 1.505
C8-C9: 1.524
C9-N10: 1.350
C9=O11: 1.215
C1-H12: 1.061
C3-H13: 1.090
C3-H14: 1.089
C4-H15: 1.087
C4-H16: 1.085
C8-H17: 1.085
C8-H18: 1.093
N10-H19: 1.003
N10-H20: 1.006

angle: value (degrees)
C1-C2-C3: 177.6
C2-C3-C4: 110.1
C3-C4-O5: 110.6
C4-O5-C6: 115.9
O5-C6-O7: 123.4
O5-C6-C8: 110.8
O7-C6-C8: 125.8
C6-C8-C9: 117.6
C8-C9-N10: 116.5
C8-C9-O11: 119.6
N10-C9-O11: 123.8

**C#C/C=C/N(C)CN**

bond: length (Å)
C1#C2: 1.209
C2-C3: 1.421
C3=C4: 1.351
C4-N5: 1.372
N5-C6: 1.445
N5-C7: 1.456
C7-N8: 1.448
C1-H9: 1.061
C3-H10: 1.080
C4-H11: 1.084
C6-H12: 1.096
C6-H13: 1.089
C6-H14: 1.088
C7-H15: 1.089
C7-H16: 1.089
N8-H17: 1.011
N8-H18: 1.011

angle: value (degrees)
C1-C2-C3: 178.8
C2-C3-C4: 121.3
C3-C4-N5: 126.5
C4-N5-C6: 117.5
C4-N5-C7: 116.5
C6-N5-C7: 116.2
N5-C7-N8: 117.3